Conformers, calculated (gas phase, atoms numbered as in the SMILES, hydrogens last, from a machine-learned potential, ±0.004 eV):

CN(C)C/C(O)=C/S

conformer: shape | energy above the lowest (eV)
- 1: C1-N2-C4-C5 -164°; N2-C4-C5-O6 42°; C4-C5-O6-H17 -17°; C5-C7-S8-H19 -2°; hydrogen bond O6-H···N2 2.09 Å | 0.000
- 2: C1-N2-C4-C5 165°; N2-C4-C5-O6 -42°; C4-C5-O6-H17 17°; C5-C7-S8-H19 173°; hydrogen bond O6-H···N2 2.10 Å | 0.064
- 3: C1-N2-C4-C5 -161°; N2-C4-C5-O6 -165°; C4-C5-O6-H17 -177°; C5-C7-S8-H19 101° | 0.065
- 4: C1-N2-C4-C5 73°; N2-C4-C5-O6 -68°; C4-C5-O6-H17 179°; C5-C7-S8-H19 -99° | 0.100
- 5: C1-N2-C4-C5 65°; N2-C4-C5-O6 -78°; C4-C5-O6-H17 179°; C5-C7-S8-H19 97° | 0.103

CN(C)C/C(O)=C\S

- 1: C1-N2-C4-C5 76°; N2-C4-C5-O6 35°; C4-C5-O6-H17 -14°; C5-C7-S8-H19 121°; hydrogen bond O6-H···N2 2.00 Å | 0.000
- 2: C1-N2-C4-C5 161°; N2-C4-C5-O6 -34°; C4-C5-O6-H17 12°; C5-C7-S8-H19 101°; hydrogen bond O6-H···N2 1.98 Å | 0.011
- 3: C1-N2-C4-C5 64°; N2-C4-C5-O6 -112°; C4-C5-O6-H17 -178°; C5-C7-S8-H19 -34° | 0.170
- 4: C1-N2-C4-C5 -65°; N2-C4-C5-O6 78°; C4-C5-O6-H17 -179°; C5-C7-S8-H19 105° | 0.232
- 5: C1-N2-C4-C5 175°; N2-C4-C5-O6 106°; C4-C5-O6-H17 9°; C5-C7-S8-H19 37° | 0.241

C[Si](C)(C)[C@H](N)Cc1ccc(C#N)cc1

- 1: C1-Si2-C5-N6 67°; Si2-C5-N6-H26 59°; Si2-C5-C7-C8 -178°; C5-C7-C8-C9 -99° | 0.000
- 2: C1-Si2-C5-N6 73°; Si2-C5-N6-H26 60°; Si2-C5-C7-C8 -63°; C5-C7-C8-C9 -63° | 0.035
- 3: C1-Si2-C5-N6 -67°; Si2-C5-N6-H26 -69°; Si2-C5-C7-C8 63°; C5-C7-C8-C9 -101° | 0.053
- 4: C1-Si2-C5-N6 178°; Si2-C5-N6-H26 47°; Si2-C5-C7-C8 52°; C5-C7-C8-C9 -115° | 0.057
- 5: C1-Si2-C5-N6 72°; Si2-C5-N6-H26 177°; Si2-C5-C7-C8 -60°; C5-C7-C8-C9 -62° | 0.065

OB(O)c1nc(O)c2c(n1)CCN[C@H]2F

- 1: H16-O1-B2-O3 180°; O1-B2-O3-H17 180°; O1-B2-C4-N5 -180°; N5-C6-O7-H18 0° | 0.000
- 2: H16-O1-B2-O3 0°; O1-B2-O3-H17 -180°; O1-B2-C4-N5 -180°; N5-C6-O7-H18 -162°; hydrogen bond O3-H···N5 2.21 Å | 0.199
- 3: H16-O1-B2-O3 0°; O1-B2-O3-H17 180°; O1-B2-C4-N5 -179°; N5-C6-O7-H18 -1°; hydrogen bond O3-H···N5 2.24 Å | 0.274
- 4: H16-O1-B2-O3 0°; O1-B2-O3-H17 -180°; O1-B2-C4-N5 0°; N5-C6-O7-H18 0°; hydrogen bond O3-H···N10 2.22 Å | 0.288
- 5: H16-O1-B2-O3 0°; O1-B2-O3-H17 0°; O1-B2-C4-N5 6°; N5-C6-O7-H18 0° | 0.703

CC(C)(CC#N)c1ccccc1

- 1: C1-C2-C4-C5 -59°; C1-C2-C7-C8 -3° | 0.000
- 2: C1-C2-C4-C5 -178°; C1-C2-C7-C8 -56° | 0.016

O=C(O)C/C=C/C=C/C=C/CC(=O)O

- 1: O1-C2-O3-H15 0°; O1-C2-C4-C5 -13°; C2-C4-C5-C6 -130°; C5-C6-C7-C8 180°; C7-C8-C9-C10 179° | 0.000
- 2: O1-C2-O3-H15 -1°; O1-C2-C4-C5 121°; C2-C4-C5-C6 -117°; C5-C6-C7-C8 -180°; C7-C8-C9-C10 -179° | 0.013
- 3: O1-C2-O3-H15 1°; O1-C2-C4-C5 -123°; C2-C4-C5-C6 115°; C5-C6-C7-C8 180°; C7-C8-C9-C10 -180° | 0.014
- 4: O1-C2-O3-H15 0°; O1-C2-C4-C5 -10°; C2-C4-C5-C6 -130°; C5-C6-C7-C8 -180°; C7-C8-C9-C10 180° | 0.075